Calculated enthalpies of isomers (isolated molecules, 298.15 K, ±0.009 eV)

**C12H12FN**

isomer,enthalpy above the lowest of these (eV)
C#CCN(C)/C=C/c1ccc(F)cc1,0.000
C#CCN(C)/C=C\c1ccc(F)cc1,0.163

**C5H7ClF3N**

isomer,enthalpy above the lowest of these (eV)
CN1[C@H](Cl)C[C@H]1C(F)(F)F,0.000
CN1[C@@H](C(F)(F)F)C[C@H]1Cl,0.044

**C8H17NO2**

isomer,enthalpy above the lowest of these (eV)
CCC/N=C(\CCOC)OC,0.000
CCC/N=C(/CCOC)OC,0.157